## Bond lengths and angles of C#Cc1cnsc1NC, calculated (isolated molecules, atoms numbered as in the SMILES, hydrogens last)

| bond | length (Å) |
| --- | --- |
| C1#C2 | 1.209 |
| C2-C3 | 1.417 |
| C3:C4 | 1.419 |
| C4:N5 | 1.314 |
| N5:S6 | 1.659 |
| S6:C7 | 1.719 |
| C7-N8 | 1.358 |
| N8-C9 | 1.447 |
| C7:C3 | 1.388 |

| angle | value (degrees) |
| --- | --- |
| C1-C2-C3 | 177.0 |
| C2-C3-C4 | 127.3 |
| C2-C3-C7 | 122.8 |
| C4-C3-C7 | 109.9 |
| C3-C4-N5 | 117.5 |
| C4-N5-S6 | 108.9 |
| N5-S6-C7 | 95.5 |
| S6-C7-N8 | 124.5 |
| S6-C7-C3 | 108.3 |
| N8-C7-C3 | 127.2 |
| C7-N8-C9 | 120.1 |